**Electron affinities of radicals (computed, isolated molecules, 298.15 K, machine-learned potential, ±0.5 kcal/mol)**

radical: anion | electron affinity (kcal/mol)
[NH]c1ccnc(S)c1: [NH-]c1ccnc(S)c1 | 57.5
Nc1ccnc([S])c1: Nc1ccnc([S-])c1 | 57.7